**Reaction enthalpies from bond strengths (computed, isolated molecules, 298.15 K, bond dissociation enthalpies in kJ/mol, from a machine-learned potential, ±2 kJ/mol)**

CC(C)(C)C1CC(N)OC1=O + BrBr → NBr + CC(C)(C)C1CC(Br)OC1=O; broken N-C in CC(C)(C)C1CC(N)OC1=O 383.7, Br-Br in BrBr 192.5; formed N-Br in NBr 217.8, C-Br in CC(C)(C)C1CC(Br)OC1=O 289.0; ΔH 576.2 - 506.8 = 69.4 kJ/mol